Conformers (computed, isolated molecules, atoms numbered as in the SMILES, hydrogens last, from a machine-learned potential, ±0.4 kJ/mol)

**C1C[C@@]2(CCC3CNC3)CCSSC[C@@H]2CN1**

conformer,shape,ΔE (kJ/mol)
1,C2-C3-C4-C5 50°; C3-C4-C5-C6 171°; C4-C5-C6-C7 -67°; C4 on C3 axial; C10 on C3 equatorial; C14 on C15 equatorial,0.0
2,C2-C3-C4-C5 60°; C3-C4-C5-C6 178°; C4-C5-C6-C7 -74°,17.0
3,C2-C3-C4-C5 -56°; C3-C4-C5-C6 -172°; C4-C5-C6-C7 169°; C4 on C3 axial; C10 on C3 equatorial; C14 on C15 equatorial,17.6
4,C2-C3-C4-C5 58°; C3-C4-C5-C6 174°; C4-C5-C6-C7 -170°; C4 on C3 axial; C10 on C3 equatorial; C14 on C15 equatorial,18.2
5,C2-C3-C4-C5 58°; C3-C4-C5-C6 168°; C4-C5-C6-C7 -61°,23.9

**C1C[C@@]2(CCC3CNC3)CCSSC[C@H]2CN1**

conformer,shape,ΔE (kJ/mol)
1,C2-C3-C4-C5 46°; C3-C4-C5-C6 169°; C4-C5-C6-C7 -171°; C4 on C3 axial; C10 on C3 equatorial; C14 on C15 axial,0.0
2,C2-C3-C4-C5 172°; C3-C4-C5-C6 174°; C4-C5-C6-C7 -172°; C4 on C3 axial; C10 on C3 equatorial; C14 on C15 axial,1.5
3,C2-C3-C4-C5 82°; C3-C4-C5-C6 -66°; C4-C5-C6-C7 -162°; C4 on C3 axial; C10 on C3 equatorial; C14 on C15 axial,9.3
4,C2-C3-C4-C5 60°; C3-C4-C5-C6 -178°; C4-C5-C6-C7 69°; C4 on C3 equatorial; C10 on C3 axial; C14 on C15 equatorial,13.6
5,C2-C3-C4-C5 75°; C3-C4-C5-C6 -66°; C4-C5-C6-C7 99°; C4 on C3 axial; C10 on C3 equatorial; C14 on C15 axial,14.0

**CC(=O)c1cc(C(=O)CNC(=O)Nc2ccccc2)[nH]n1**

conformer,shape,ΔE (kJ/mol)
1,C1-C2-C4-C5 -180°; C5-C6-C7-O8 -180°; C6-C7-C9-N10 177°; C7-C9-N10-C11 157°; C9-N10-C11-O12 10°,0.0
2,C1-C2-C4-C5 179°; C5-C6-C7-O8 -4°; C6-C7-C9-N10 77°; C7-C9-N10-C11 -105°; C9-N10-C11-O12 5°; hydrogen bond N20-H···O12 1.82 Å,0.5
3,C1-C2-C4-C5 179°; C5-C6-C7-O8 179°; C6-C7-C9-N10 -174°; C7-C9-N10-C11 80°; C9-N10-C11-O12 21°,1.0
4,C1-C2-C4-C5 180°; C5-C6-C7-O8 179°; C6-C7-C9-N10 179°; C7-C9-N10-C11 152°; C9-N10-C11-O12 9°,1.6
5,C1-C2-C4-C5 178°; C5-C6-C7-O8 177°; C6-C7-C9-N10 -167°; C7-C9-N10-C11 71°; C9-N10-C11-O12 12°,1.9

**CS[C@@H]1C[C@@H]1/C=C/C1CC1**

conformer,shape,ΔE (kJ/mol)
1,C1-S2-C3-C4 146°; C4-C5-C6-C7 146°; C6-C7-C8-C9 -146°,0.0
2,C1-S2-C3-C4 146°; C4-C5-C6-C7 146°; C6-C7-C8-C9 -23°,3.3
3,C1-S2-C3-C4 -74°; C4-C5-C6-C7 145°; C6-C7-C8-C9 90°,8.5
4,C1-S2-C3-C4 144°; C4-C5-C6-C7 0°; C6-C7-C8-C9 91°,9.4
5,C1-S2-C3-C4 -77°; C4-C5-C6-C7 26°; C6-C7-C8-C9 90°,12.7

**CS[C@@H]1C[C@@H]1/C=C\C1CC1**

conformer,shape,ΔE (kJ/mol)
1,C1-S2-C3-C4 145°; C4-C5-C6-C7 146°; C6-C7-C8-C9 147°,0.0
2,C1-S2-C3-C4 145°; C4-C5-C6-C7 150°; C6-C7-C8-C9 145°,0.0
3,C1-S2-C3-C4 145°; C4-C5-C6-C7 146°; C6-C7-C8-C9 58°,5.5
4,C1-S2-C3-C4 -78°; C4-C5-C6-C7 162°; C6-C7-C8-C9 47°,10.0
5,C1-S2-C3-C4 -73°; C4-C5-C6-C7 139°; C6-C7-C8-C9 -121°,10.6

**CS[C@@H]1C[C@H]1/C=C/C1CC1**

conformer,shape,ΔE (kJ/mol)
1,C1-S2-C3-C4 143°; C4-C5-C6-C7 -147°; C6-C7-C8-C9 -145°,0.0
2,C1-S2-C3-C4 144°; C4-C5-C6-C7 -20°; C6-C7-C8-C9 -24°,8.1
3,C1-S2-C3-C4 -75°; C4-C5-C6-C7 -19°; C6-C7-C8-C9 -21°,9.0
4,C1-S2-C3-C4 145°; C4-C5-C6-C7 94°; C6-C7-C8-C9 91°,9.7
5,C1-S2-C3-C4 142°; C4-C5-C6-C7 68°; C6-C7-C8-C9 87°,11.3